# Computed reaction enthalpies from bond strengths (isolated molecules, 298.15 K, bond dissociation enthalpies in kJ/mol, from a machine-learned potential, ±2 kJ/mol)

COC(=O)c1coc(C(C)=O)n1 + O (water) -> CO (methanol) + COC(=O)c1coc(C=O)n1; broken C-C in COC(=O)c1coc(C(C)=O)n1 375.3, O-H in O (water) 496.4; formed C-O in CO (methanol) 384.1, C-H in COC(=O)c1coc(C=O)n1 390.9; ΔH 871.7 - 775.0 = 96.7 kJ/mol

COC(=O)c1coc(C=O)n1 + Br (hydrogen bromide) -> CBr (bromomethane) + O=Cc1nc(C(=O)O)co1; broken C-O in COC(=O)c1coc(C=O)n1 375.6, Br-H in Br (hydrogen bromide) 364.7; formed C-Br in CBr (bromomethane) 293.5, O-H in O=Cc1nc(C(=O)O)co1 465.4; ΔH 740.3 - 758.9 = -18.6 kJ/mol

COC(=O)c1coc(F)n1 + N (ammonia) -> NC(=O)c1coc(F)n1 + CO (methanol); broken C-O in COC(=O)c1coc(F)n1 422.4, N-H in N (ammonia) 448.6; formed C-N in NC(=O)c1coc(F)n1 434.6, O-H in CO (methanol) 438.1; ΔH 871.0 - 872.7 = -1.7 kJ/mol

COC(=O)c1coc(N(C)C)n1 + N (ammonia) -> COC(=O)c1coc(N)n1 + CNC (dimethylamine); broken C-N in COC(=O)c1coc(N(C)C)n1 456.4, N-H in N (ammonia) 448.6; formed C-N in COC(=O)c1coc(N)n1 485.4, N-H in CNC (dimethylamine) 392.6; ΔH 905.0 - 878.0 = 27.0 kJ/mol